Stick-man of single atoms of Cl and Na, Na9Cl9, calculated

Start (Å):
Na (1.43, 2.58, -0.21); Na (-1.48, 2.53, 0.08); Na (-2.93, -0.07, 0.13); Na (-1.36, -2.49, -0.03); Na (1.44, -2.55, 0.07); Cl (-0.05, -5.82, 0.04); Cl (0.03, -8.72, -0.07); Cl (-0.01, -11.48, -0.04); Na (-6.76, -1.06, -0.05); Na (-4.28, -2.71, 0.04); Na (3.73, -5.56, -0.02); Na (6.76, -5.36, 0.10); Cl (-4.80, -19.19, 0.07); Cl (-3.41, -16.97, 0.05); Cl (-1.97, -14.83, -0.04); Cl (2.08, -14.84, 0.12); Cl (3.33, -17.07, -0.05); Cl (4.87, -19.29, -0.01)

Relaxed: Na9Cl7 and Cl2 (chlorine)
Energy released: 1530 kJ/mol, ±2%

Heated to 2200 K, 1.5 ps at each temperature: Na8Cl8 and NaCl